Relaxed molecules: calculated positions (Å); atoms in the order of the SMILES, hydrogens last

Cc1ccc(CC(=O)/C=C/C2CCC2)cc1:

atom x y z
C1 -4.006 1.966 -1.408
C2 -3.011 1.517 -0.375
C3 -1.815 2.199 -0.177
C4 -0.902 1.781 0.788
C5 -1.164 0.669 1.582
C6 -0.183 0.208 2.634
C7 0.109 -1.277 2.513
O8 -0.396 -2.068 3.290
C9 0.979 -1.766 1.426
C10 1.540 -0.988 0.491
C11 2.384 -1.479 -0.623
C12 1.985 -1.077 -2.069
C13 3.484 -0.917 -2.395
C14 3.744 -0.777 -0.881
C15 -2.365 -0.018 1.388
C16 -3.270 0.401 0.424
H17 -4.918 2.331 -0.936
H18 -3.600 2.770 -2.019
H19 -4.283 1.145 -2.067
H20 -1.591 3.068 -0.783
H21 0.021 2.331 0.925
H22 -0.596 0.360 3.631
H23 0.739 0.785 2.554
H24 1.126 -2.840 1.416
H25 1.363 0.083 0.509
H26 2.521 -2.559 -0.556
H27 1.473 -0.114 -2.067
H28 1.399 -1.792 -2.641
H29 3.781 -0.093 -3.041
H30 3.904 -1.843 -2.784
H31 3.695 0.267 -0.569
H32 4.635 -1.234 -0.457
H33 -2.585 -0.886 1.995
H34 -4.193 -0.148 0.286

Double bonds: C7=O8, C9=C10
Aromatic bonds: C2:C3, C2:C16, C3:C4, C4:C5, C5:C15, C15:C16

Angles: C1–C2–C3 121°, C1–C2–C16 121°, C3–C2–C16 118°, C2–C3–C4 121°, C3–C4–C5 121°, C4–C5–C6 121°, C4–C5–C15 118°, C6–C5–C15 120°, C5–C6–C7 112°, C6–C7–O8 120°, C6–C7–C9 120°, O8–C7–C9 120°, C7–C9–C10 125°, C9–C10–C11 125°, C10–C11–C12 118°, C10–C11–C14 118°, C12–C11–C14 87°, C11–C12–C13 89°, C12–C13–C14 88°, C11–C14–C13 89°, C5–C15–C16 121°, C2–C16–C15 121°

C9=C10 E: C7 and C11 on opposite sides

CS(=O)(=O)[C@@H]1C=CCC[C@@H]1c1ccc(C#N)cc1:

atom x y z
C1 0.421 -0.456 -2.559
S2 -1.204 -0.249 -1.889
O3 -2.090 -0.984 -2.746
O4 -1.424 1.154 -1.670
C5 -1.201 -1.117 -0.295
C6 -2.622 -1.514 -0.007
C7 -3.324 -1.012 1.011
C8 -2.807 0.026 1.959
C9 -1.544 0.695 1.433
C10 -0.578 -0.359 0.896
C11 0.814 0.154 0.617
C12 1.888 -0.737 0.666
C13 3.178 -0.326 0.370
C14 3.411 1.007 0.024
C15 4.741 1.442 -0.288
N16 5.817 1.787 -0.542
C17 2.351 1.913 -0.011
C18 1.063 1.486 0.284
H19 0.356 -0.023 -3.555
H20 0.644 -1.517 -2.630
H21 1.155 0.072 -1.960
H22 -0.615 -2.016 -0.507
H23 -3.065 -2.239 -0.673
H24 -4.331 -1.378 1.172
H25 -3.582 0.772 2.139
H26 -2.610 -0.445 2.927
H27 -1.806 1.390 0.637
H28 -1.058 1.260 2.228
H29 -0.475 -1.129 1.670
H30 1.710 -1.770 0.940
H31 4.004 -1.022 0.408
H32 2.537 2.944 -0.276
H33 0.245 2.188 0.226

Double bonds: S2=O3, S2=O4, C6=C7
Triple bond: C15#N16
Aromatic bonds: C11:C12, C11:C18, C12:C13, C13:C14, C14:C17, C17:C18

Angles: C1–S2–O3 106°, C1–S2–O4 108°, C1–S2–C5 106°, O3–S2–O4 120°, O3–S2–C5 106°, O4–S2–C5 109°, S2–C5–C6 107°, S2–C5–C10 116°, C6–C5–C10 111°, C5–C6–C7 123°, C6–C7–C8 124°, C7–C8–C9 112°, C8–C9–C10 110°, C5–C10–C9 111°, C5–C10–C11 113°, C9–C10–C11 114°, C10–C11–C12 119°, C10–C11–C18 122°, C12–C11–C18 119°, C11–C12–C13 121°, C12–C13–C14 119°, C13–C14–C15 120°, C13–C14–C17 120°, C15–C14–C17 120°, C14–C15–N16 180°, C14–C17–C18 120°, C11–C18–C17 121°

OCC[C@@H](O)CBr:

atom x y z
O1 0.748 1.553 1.898
C2 1.495 0.831 0.942
C3 0.711 0.547 -0.334
C4 -0.312 -0.562 -0.159
O5 -1.182 -0.188 0.901
C6 -1.087 -0.773 -1.442
Br7 -2.379 -2.216 -1.228
H8 -0.091 1.093 1.997
H9 2.363 1.445 0.708
H10 1.860 -0.114 1.361
H11 0.210 1.464 -0.652
H12 1.404 0.248 -1.123
H13 0.205 -1.492 0.100
H14 -1.847 -0.876 0.998
H15 -0.438 -1.069 -2.261
H16 -1.661 0.110 -1.705

Angles: O1–C2–C3 113°, C2–C3–C4 113°, C3–C4–O5 108°, C3–C4–C6 110°, O5–C4–C6 111°, C4–C6–Br7 110°

C4 [C@@H]: H13, O5, C6 clockwise seen from C3

N#Cc1ccc([C@@H]2O[C@H]2c2ccccc2)cc1:

atom x y z
N1 -4.645 5.081 0.324
C2 -3.830 4.262 0.416
C3 -2.824 3.246 0.526
C4 -1.495 3.545 0.218
C5 -0.525 2.560 0.324
C6 -0.873 1.275 0.736
C7 0.149 0.205 0.818
O8 1.515 0.613 0.827
C9 1.042 -0.100 -0.317
C10 1.579 -1.462 -0.541
C11 1.450 -2.054 -1.796
C12 1.912 -3.347 -2.012
C13 2.513 -4.053 -0.975
C14 2.654 -3.460 0.276
C15 2.187 -2.169 0.494
C16 -2.199 0.985 1.054
C17 -3.176 1.963 0.948
H18 -1.233 4.545 -0.097
H19 0.509 2.783 0.105
H20 -0.075 -0.618 1.491
H21 0.924 0.518 -1.203
H22 0.989 -1.501 -2.603
H23 1.808 -3.801 -2.987
H24 2.877 -5.056 -1.144
H25 3.131 -4.001 1.081
H26 2.309 -1.695 1.458
H27 -2.467 -0.009 1.385
H28 -4.206 1.743 1.192

Triple bond: N1#C2
Aromatic bonds: C3:C4, C3:C17, C4:C5, C5:C6, C6:C16, C10:C11, C10:C15, C11:C12, C12:C13, C13:C14, C14:C15, C16:C17

Angles: N1–C2–C3 180°, C2–C3–C4 120°, C2–C3–C17 120°, C4–C3–C17 120°, C3–C4–C5 120°, C4–C5–C6 120°, C5–C6–C7 121°, C5–C6–C16 120°, C7–C6–C16 120°, C6–C7–O8 117°, C6–C7–C9 122°, O8–C7–C9 59°, C7–O8–C9 62°, C7–C9–O8 59°, C7–C9–C10 122°, O8–C9–C10 117°, C9–C10–C11 120°, C9–C10–C15 121°, C11–C10–C15 120°, C10–C11–C12 120°, C11–C12–C13 120°, C12–C13–C14 120°, C13–C14–C15 120°, C10–C15–C14 120°, C6–C16–C17 120°, C3–C17–C16 120°

CC(=O)c1ccnc([N+](=O)[O-])n1:

atom x y z
C1 -1.098 2.223 1.049
C2 -1.523 0.791 0.976
O3 -2.560 0.368 1.438
C4 -0.594 -0.175 0.280
C5 -0.927 -1.520 0.167
C6 -0.017 -2.334 -0.490
N7 1.128 -1.861 -0.992
C8 1.314 -0.571 -0.812
N9 2.596 -0.024 -1.372
O10 2.783 1.172 -1.240
O11 3.342 -0.817 -1.913
N12 0.546 0.314 -0.217
H13 -0.135 2.301 1.552
H14 -0.949 2.617 0.045
H15 -1.856 2.792 1.577
H16 -1.855 -1.888 0.577
H17 -0.196 -3.391 -0.625

Double bonds: C2=O3, N9=O10
Aromatic bonds: C4:C5, C4:N12, C5:C6, C6:N7, N7:C8, C8:N12

Angles: C1–C2–O3 124°, C1–C2–C4 117°, O3–C2–C4 119°, C2–C4–C5 121°, C2–C4–N12 118°, C5–C4–N12 122°, C4–C5–C6 117°, C5–C6–N7 122°, C6–N7–C8 115°, N7–C8–N9 115°, N7–C8–N12 130°, N9–C8–N12 115°, C8–N9–O10 117°, C8–N9–O11 117°, O10–N9–O11 126°, C4–N12–C8 115°

C=C[C@@H](F)C[C@@H](C=C)c1ccc(C)cc1:

atom x y z
C1 1.667 -0.756 -4.281
C2 1.051 -0.082 -3.314
C3 0.913 -0.558 -1.905
F4 1.460 -1.834 -1.779
C5 1.608 0.362 -0.920
C6 1.448 -0.091 0.532
C7 2.211 0.767 1.504
C8 2.922 1.856 1.214
C9 -0.014 -0.161 0.926
C10 -0.670 -1.384 1.033
C11 -2.026 -1.441 1.344
C12 -2.763 -0.279 1.556
C13 -4.220 -0.337 1.917
C14 -2.102 0.946 1.447
C15 -0.749 1.005 1.141
H16 2.104 -1.725 -4.094
H17 1.738 -0.349 -5.278
H18 0.610 0.888 -3.513
H19 -0.145 -0.651 -1.645
H20 1.191 1.366 -1.043
H21 2.665 0.408 -1.186
H22 1.849 -1.106 0.607
H23 2.143 0.449 2.540
H24 3.431 2.404 1.994
H25 3.025 2.229 0.205
H26 -0.119 -2.300 0.858
H27 -2.517 -2.403 1.418
H28 -4.358 -0.250 2.996
H29 -4.666 -1.279 1.602
H30 -4.773 0.476 1.449
H31 -2.656 1.863 1.606
H32 -0.256 1.966 1.072

Double bonds: C1=C2, C7=C8
Aromatic bonds: C9:C10, C9:C15, C10:C11, C11:C12, C12:C14, C14:C15

Angles: C1–C2–C3 125°, C2–C3–F4 110°, C2–C3–C5 112°, F4–C3–C5 108°, C3–C5–C6 113°, C5–C6–C7 113°, C5–C6–C9 111°, C7–C6–C9 110°, C6–C7–C8 127°, C6–C9–C10 121°, C6–C9–C15 121°, C10–C9–C15 118°, C9–C10–C11 121°, C10–C11–C12 121°, C11–C12–C13 121°, C11–C12–C14 118°, C13–C12–C14 121°, C12–C14–C15 121°, C9–C15–C14 121°

C3 [C@@H]: H19, F4, C5 clockwise seen from C2
C6 [C@@H]: H22, C7, C9 clockwise seen from C5